C38 fullerenes with a closed shell (machine-learned potential, ±17 kJ/mol), computed

| cage | pairs of pentagons that share an edge | roundness (shortest over longest axis) | energy above the lowest C38 cage with a closed shell (kJ/mol) |
| --- | --- | --- | --- |
| C38 no. 6 | 14 | 0.72 | 232 |
| C38 no. 9 | 15 | 0.76 | 296 |
| C38 no. 4 | 15 | 0.68 | 315 |
| C38 no. 17 | 11 | 0.86 | 0 |
| C38 no. 7 | 14 | 0.71 | 298 |
| C38 no. 3 | 14 | 0.70 | 268 |
| C38 no. 14 | 12 | 0.83 | 114 |
| C38 no. 13 | 12 | 0.80 | 73 |
| C38 no. 8 | 13 | 0.77 | 158 |
| C38 no. 11 | 13 | 0.75 | 199 |
| C38 no. 5 | 13 | 0.73 | 179 |

* * *

C58 fullerenes with a closed shell (±17 kJ/mol)

cage          pairs of pentagons that share an edge  roundness (shortest over longest axis)  energy above the lowest C58 cage with a closed shell (kJ/mol)
C58 no. 1072  6                                      0.82                                    148
C58 no. 1042  7                                      0.76                                    320
C58 no. 895   7                                      0.73                                    330
C58 no. 905   8                                      0.76                                    390

* * *

Isomers of C60 with a closed shell (machine-learned potential, ±17 kJ/mol)

cage: C60 no. 1330, C60 no. 1404, C60 no. 863, C60 no. 1683
pairs of pentagons that share an edge: 7, 7, 7, 5
roundness (shortest over longest axis): 0.78, 0.74, 0.69, 0.82
energy above the lowest C60 cage with a closed shell (kJ/mol): 701, 747, 703, 518